Enthalpies of isomers, computed (gas phase, 298.15 K):

C11H19NO2 (±1 kJ/mol)

| isomer | enthalpy above the lowest of these (kJ/mol) |
| --- | --- |
| COC(=O)[C@@H]1CNCC[C@@H]2CCC[C@H]21 | 0 |
| COC(=O)[C@@H]1CNCC[C@H]2CCC[C@@H]21 | 0 |
| COC(=O)[C@@H]1CNCC[C@H]2CCC[C@H]21 | 3 |
| COC(=O)[C@@H]1CNCC[C@@H]2CCC[C@@H]21 | 9 |

C11H13BN2O4 (±1.2 kJ/mol)

| isomer | enthalpy above the lowest of these (kJ/mol) |
| --- | --- |
| C=C[C@@H](N/C=C\B(O)O)c1ccc([N+](=O)[O-])cc1 | 0 |
| C=C[C@@H](N/C=C/B(O)O)c1ccc([N+](=O)[O-])cc1 | 0 |

C18H26N2 (±4 kJ/mol)

| isomer | enthalpy above the lowest of these (kJ/mol) |
| --- | --- |
| c1ccc(N[C@@H]2CCC[C@@H]3C[C@@H]4CCC[C@@H]4[C@@H]3C2)nc1 | 0 |
| c1cc2c(c(CC[C@@]34CCN[C@@H]3NC4)c1)CCCCC2 | 86 |
| CC(C)Nc1ccccc1/N=C/[C@@]12CCCC[C@@H]1CC2 | 99 |
| C=C[C@@H]1CCCC[C@H]1CCc1nncc2c1CCCC2 | 113 |
| C#C[C@@]12CCCC[C@H]1C[C@@H](C=C)N(/C=N/C1CC1)CC2 | 344 |